**Bonds broken and formed (calculated, isolated molecules, 298.15 K, bond dissociation enthalpies in kJ/mol, machine-learned potential, ±3 kJ/mol)**

CCCNC(=O)c1cccc(C(N)=O)c1 + Cl -> NC(=O)c1cccc(C(=O)NCCl)c1 + CC
Broken: C-C in CCCNC(=O)c1cccc(C(N)=O)c1 345, Cl-H in Cl 431
Formed: C-Cl in NC(=O)c1cccc(C(=O)NCCl)c1 324, C-H in CC 423
ΔH = 776 - 747 = 29 kJ/mol